# Computed electron affinities of radicals (gas phase, 298.15 K, ±0.5 kcal/mol)

radical	anion	electron affinity (kcal/mol)
[CH2]S(=O)(=O)N1CCC(N(C)C)C1	[CH2-]S(=O)(=O)N1CCC(N(C)C)C1	51.3